Conformers (computed, isolated molecules, atoms numbered as in the SMILES, hydrogens last, ±0.4 kJ/mol)

CS(=O)(=O)[C@H]1CCC[C@H](/N=C\c2cncc3cnoc23)S1

conformer	shape	energy above the lowest (kJ/mol)
1	C1-S2-C5-C6 175°; C8-C9-N10-C11 122°; N10-C11-C12-C13 134°; S2 on C5 equatorial; N10 on C9 axial	0.0
2	C1-S2-C5-C6 172°; C8-C9-N10-C11 135°; N10-C11-C12-C13 46°; S2 on C5 equatorial; N10 on C9 axial	0.4
3	C1-S2-C5-C6 53°; C8-C9-N10-C11 137°; N10-C11-C12-C13 45°; S2 on C5 axial; N10 on C9 equatorial	2.4
4	C1-S2-C5-C6 173°; C8-C9-N10-C11 158°; N10-C11-C12-C13 126°; S2 on C5 equatorial; N10 on C9 axial	4.6
5	C1-S2-C5-C6 171°; C8-C9-N10-C11 -105°; N10-C11-C12-C13 -117°; S2 on C5 axial; N10 on C9 equatorial	8.8

CS(=O)(=O)[C@H]1CCC[C@@H](/N=C/c2cncc3cnoc23)S1

conformer	shape	energy above the lowest (kJ/mol)
1	C1-S2-C5-C6 -62°; C8-C9-N10-C11 -133°; N10-C11-C12-C13 4°; S2 on C5 equatorial; N10 on C9 equatorial	0.0
2	C1-S2-C5-C6 177°; C8-C9-N10-C11 -129°; N10-C11-C12-C13 -180°; S2 on C5 equatorial; N10 on C9 equatorial	3.3
3	C1-S2-C5-C6 176°; C8-C9-N10-C11 -131°; N10-C11-C12-C13 4°	9.2
4	C1-S2-C5-C6 177°; C8-C9-N10-C11 -133°; N10-C11-C12-C13 -1°	9.2
5	C1-S2-C5-C6 178°; C8-C9-N10-C11 -128°; N10-C11-C12-C13 -177°	14.0

CS(=O)(=O)[C@H]1CCC[C@@H](/N=C\c2cncc3cnoc23)S1

conformer	shape	energy above the lowest (kJ/mol)
1	C1-S2-C5-C6 -176°; C8-C9-N10-C11 175°; N10-C11-C12-C13 -140°	0.0
2	C1-S2-C5-C6 174°; C8-C9-N10-C11 -137°; N10-C11-C12-C13 -45°; S2 on C5 equatorial; N10 on C9 equatorial	0.2
3	C1-S2-C5-C6 171°; C8-C9-N10-C11 180°; N10-C11-C12-C13 -148°; S2 on C5 equatorial; N10 on C9 equatorial	0.9
4	C1-S2-C5-C6 -62°; C8-C9-N10-C11 -136°; N10-C11-C12-C13 -45°; S2 on C5 equatorial; N10 on C9 equatorial	1.4
5	C1-S2-C5-C6 -64°; C8-C9-N10-C11 -120°; N10-C11-C12-C13 -136°; S2 on C5 equatorial; N10 on C9 equatorial	2.3

CS(=O)(=O)[C@H]1CCC[C@H](SCCc2coc(C#N)n2)O1

conformer	shape	energy above the lowest (kJ/mol)
1	C1-S2-C5-C6 -70°; C8-C9-S10-C11 180°; C9-S10-C11-C12 166°; S10-C11-C12-C13 -69°; C11-C12-C13-C14 -41°; S2 on C5 equatorial; S10 on C9 axial	0.0
2	C1-S2-C5-C6 172°; C8-C9-S10-C11 175°; C9-S10-C11-C12 92°; S10-C11-C12-C13 -175°; C11-C12-C13-C14 -111°; S2 on C5 axial; S10 on C9 equatorial	2.1
3	C1-S2-C5-C6 -172°; C8-C9-S10-C11 164°; C9-S10-C11-C12 73°; S10-C11-C12-C13 63°; C11-C12-C13-C14 1°; S2 on C5 equatorial; S10 on C9 axial	5.5
4	C1-S2-C5-C6 171°; C8-C9-S10-C11 177°; C9-S10-C11-C12 -58°; S10-C11-C12-C13 -65°; C11-C12-C13-C14 26°; S2 on C5 axial; S10 on C9 equatorial	9.6
5	C1-S2-C5-C6 78°; C8-C9-S10-C11 158°; C9-S10-C11-C12 68°; S10-C11-C12-C13 59°; C11-C12-C13-C14 -101°; S2 on C5 axial; S10 on C9 equatorial	12.0

CS(=O)(=O)[C@H]1CCC[C@@H](SCCc2coc(C#N)n2)O1

conformer	shape	energy above the lowest (kJ/mol)
1	C1-S2-C5-C6 -66°; C8-C9-S10-C11 -177°; C9-S10-C11-C12 -87°; S10-C11-C12-C13 173°; C11-C12-C13-C14 -109°; S2 on C5 equatorial; S10 on C9 equatorial	0.0
2	C1-S2-C5-C6 -69°; C8-C9-S10-C11 -175°; C9-S10-C11-C12 -78°; S10-C11-C12-C13 -52°; C11-C12-C13-C14 -69°; S2 on C5 equatorial; S10 on C9 equatorial	8.2
3	C1-S2-C5-C6 -60°; C8-C9-S10-C11 54°; C9-S10-C11-C12 64°; S10-C11-C12-C13 59°; C11-C12-C13-C14 -96°; S2 on C5 equatorial; S10 on C9 equatorial	9.1
4	C1-S2-C5-C6 71°; C8-C9-S10-C11 174°; C9-S10-C11-C12 74°; S10-C11-C12-C13 -76°; C11-C12-C13-C14 -52°; S2 on C5 equatorial; S10 on C9 equatorial	16.5
5	C1-S2-C5-C6 -172°; C8-C9-S10-C11 -172°; C9-S10-C11-C12 -180°; S10-C11-C12-C13 -178°; C11-C12-C13-C14 -117°; S2 on C5 equatorial; S10 on C9 equatorial	16.6

CS(=O)(=O)[C@H]1CCC[C@]1(S)Br

conformer	shape	energy above the lowest (kJ/mol)
1	C1-S2-C5-C6 157°; C8-C9-S10-H22 54°	0.0
2	C1-S2-C5-C6 169°; C8-C9-S10-H22 -52°	10.4
3	C1-S2-C5-C6 -68°; C8-C9-S10-H22 164°	10.8
4	C1-S2-C5-C6 59°; C8-C9-S10-H22 169°	11.4